Enthalpies of homolysis (computed, isolated molecules, 298.15 K, from a machine-learned potential, ±0.5 kcal/mol)

C=C(C)C1CCC(CC(C)=O)C1=O

| bond | radicals formed | enthalpy of homolysis (kcal/mol) |
| --- | --- | --- |
| C-C | C=[C]C1CCC(CC(C)=O)C1=O + methyl radical, [CH3] | 98.9 |
| C-C | C=[C]C + CC(=O)CC1CC[CH]C1=O | 89.8 |
| C-C | C=C(C)C1CC[CH]C1=O + [CH2]C(C)=O | 77.3 |
| C-C | [CH2]C1CCC(C(=C)C)C1=O + acetyl radical, C[C]=O | 85.4 |
| C-C | C=C(C)C1CCC(C[C]=O)C1=O + methyl radical, [CH3] | 85.7 |
| C-H | [CH]=C(C)C1CCC(CC(C)=O)C1=O + hydrogen atom, [H] | 111.2 |
| C-H | [CH2]C(=C)C1CCC(CC(C)=O)C1=O + hydrogen atom, [H] | 89.1 |
| C-H | C=C(C)[C]1CCC(CC(C)=O)C1=O + hydrogen atom, [H] | 79.4 |
| C-H | C=C(C)C1[CH]CC(CC(C)=O)C1=O + hydrogen atom, [H] | 98.1 |
| C-H | C=C(C)C1C[CH]C(CC(C)=O)C1=O + hydrogen atom, [H] | 100.1 |
| C-H | C=C(C)C1CC[C](CC(C)=O)C1=O + hydrogen atom, [H] | 88.6 |
| C-H | C=C(C)C1CCC([CH]C(C)=O)C1=O + hydrogen atom, [H] | 93.0 |
| C-H | [CH2]C(=O)CC1CCC(C(=C)C)C1=O + hydrogen atom, [H] | 96.4 |

O=C(O)CSCF

| bond | radicals formed | enthalpy of homolysis (kcal/mol) |
| --- | --- | --- |
| C-O | O=[C]CSCF + hydroxyl radical, [OH] | 109.3 |
| C-C | O=[C]O + [CH2]SCF | 85.1 |
| C-S | [CH2]C(=O)O + FC[S] | 68.6 |
| C-S | O=C(O)C[S] + [CH2]F | 76.7 |
| C-F | [CH2]SCC(=O)O + fluorine atom, [F] | 105.4 |
| O-H | [O]C(=O)CSCF + hydrogen atom, [H] | 109.7 |
| C-H | O=C(O)[CH]SCF + hydrogen atom, [H] | 88.5 |
| C-H | O=C(O)CS[CH]F + hydrogen atom, [H] | 97.4 |

CC(C)CC(=O)OCCl

| bond | radicals formed | enthalpy of homolysis (kcal/mol) |
| --- | --- | --- |
| C-C | methyl radical, [CH3] + C[CH]CC(=O)OCCl | 88.9 |
| C-C | isopropyl radical, C[CH]C + [CH2]C(=O)OCCl | 84.8 |
| C-C | [CH2]C(C)C + O=[C]OCCl | 95.3 |
| C-O | CC(C)C[C]=O + [O]CCl | 96.7 |
| C-O | CC(C)CC([O])=O + [CH2]Cl | 86.2 |
| C-Cl | [CH2]OC(=O)CC(C)C + chlorine atom, [Cl] | 82.5 |
| C-H | [CH2]C(C)CC(=O)OCCl + hydrogen atom, [H] | 102.0 |
| C-H | C[C](C)CC(=O)OCCl + hydrogen atom, [H] | 96.8 |
| C-H | CC(C)[CH]C(=O)OCCl + hydrogen atom, [H] | 94.1 |
| C-H | CC(C)CC(=O)O[CH]Cl + hydrogen atom, [H] | 98.7 |

CC(C)C1=CCCC1C1CO1

| bond | radicals formed | enthalpy of homolysis (kcal/mol) |
| --- | --- | --- |
| C-C | methyl radical, [CH3] + C[CH]C1=CCCC1C1CO1 | 74.8 |
| C-C | isopropyl radical, C[CH]C + [C]1=CCCC1C1CO1 | 104.4 |
| C-C | CC(C)C1=CCC[CH]1 + [CH]1CO1 | 82.8 |
| C-H | [CH2]C(C)C1=CCCC1C1CO1 + hydrogen atom, [H] | 102.1 |
| C-H | C[C](C)C1=CCCC1C1CO1 + hydrogen atom, [H] | 84.6 |
| C-H | CC(C)C1=[C]CCC1C1CO1 + hydrogen atom, [H] | 113.6 |
| C-H | CC(C)C1=C[CH]CC1C1CO1 + hydrogen atom, [H] | 84.9 |
| C-H | CC(C)C1=CC[CH]C1C1CO1 + hydrogen atom, [H] | 97.2 |
| C-H | CC(C)C1=CCC[C]1C1CO1 + hydrogen atom, [H] | 83.6 |
| C-H | CC(C)C1=CCCC1[C]1CO1 + hydrogen atom, [H] | 102.9 |
| C-H | CC(C)C1=CCCC1C1[CH]O1 + hydrogen atom, [H] | 103.8 |

CC(=O)Nc1cc2nc3nnccc3nc2cn1

| bond | radicals formed | enthalpy of homolysis (kcal/mol) |
| --- | --- | --- |
| C-C | methyl radical, [CH3] + O=[C]Nc1cc2nc3nnccc3nc2cn1 | 89.4 |
| C-N | acetyl radical, C[C]=O + [NH]c1cc2nc3nnccc3nc2cn1 | 83.8 |
| C-N | CC([NH])=O + [c]1cc2nc3nnccc3nc2cn1 | 113.3 |
| C-H | [CH2]C(=O)Nc1cc2nc3nnccc3nc2cn1 + hydrogen atom, [H] | 97.9 |
| N-H | CC(=O)[N]c1cc2nc3nnccc3nc2cn1 + hydrogen atom, [H] | 101.6 |
| C-H | CC(=O)Nc1[c]c2nc3nnccc3nc2cn1 + hydrogen atom, [H] | 116.5 |
| C-H | CC(=O)Nc1cc2nc3nn[c]cc3nc2cn1 + hydrogen atom, [H] | 111.8 |
| C-H | CC(=O)Nc1cc2nc3nnc[c]c3nc2cn1 + hydrogen atom, [H] | 112.5 |
| C-H | CC(=O)Nc1cc2nc3nnccc3nc2[c]n1 + hydrogen atom, [H] | 107.9 |

C=CC1CC(N)OC1=O

| bond | radicals formed | enthalpy of homolysis (kcal/mol) |
| --- | --- | --- |
| C-C | vinyl radical, [CH]=C + NC1C[CH]C(=O)O1 | 95.3 |
| C-N | C=CC1C[CH]OC1=O + amino radical, [NH2] | 92.0 |
| C-H | [CH]=CC1CC(N)OC1=O + hydrogen atom, [H] | 111.4 |
| C-H | C=[C]C1CC(N)OC1=O + hydrogen atom, [H] | 108.7 |
| C-H | C=C[C]1CC(N)OC1=O + hydrogen atom, [H] | 80.0 |
| C-H | C=CC1[CH]C(N)OC1=O + hydrogen atom, [H] | 100.3 |
| C-H | C=CC1C[C](N)OC1=O + hydrogen atom, [H] | 96.5 |
| N-H | C=CC1CC([NH])OC1=O + hydrogen atom, [H] | 104.1 |

CS(=O)[SiH2]CCF

| bond | radicals formed | enthalpy of homolysis (kcal/mol) |
| --- | --- | --- |
| C-S | methyl radical, [CH3] + O=[S][SiH2]CCF | 52.0 |
| S-Si | C[S]=O + FCC[SiH2] | 52.5 |
| C-Si | CS(=O)[SiH2] + [CH2]CF | 87.8 |
| C-C | [CH2][SiH2]S(C)=O + [CH2]F | 89.9 |
| C-F | [CH2]C[SiH2]S(C)=O + fluorine atom, [F] | 111.3 |
| C-H | [CH2]S(=O)[SiH2]CCF + hydrogen atom, [H] | 97.9 |
| Si-H | CS(=O)[SiH]CCF + hydrogen atom, [H] | 90.5 |
| C-H | CS(=O)[SiH2][CH]CF + hydrogen atom, [H] | 97.6 |
| C-H | CS(=O)[SiH2]C[CH]F + hydrogen atom, [H] | 98.7 |

Cc1cccc2ccc(F)cc12

| bond | radicals formed | enthalpy of homolysis (kcal/mol) |
| --- | --- | --- |
| C-C | methyl radical, [CH3] + Fc1ccc2ccc[c]c2c1 | 104.0 |
| C-F | Cc1cccc2cc[c]cc12 + fluorine atom, [F] | 126.6 |
| C-H | [CH2]c1cccc2ccc(F)cc12 + hydrogen atom, [H] | 88.9 |
| C-H | Cc1[c]ccc2ccc(F)cc12 + hydrogen atom, [H] | 112.7 |
| C-H | Cc1c[c]cc2ccc(F)cc12 + hydrogen atom, [H] | 112.9 |
| C-H | Cc1cc[c]c2ccc(F)cc12 + hydrogen atom, [H] | 113.3 |
| C-H | Cc1cccc2[c]cc(F)cc12 + hydrogen atom, [H] | 113.3 |
| C-H | Cc1cccc2c[c]c(F)cc12 + hydrogen atom, [H] | 115.2 |
| C-H | Cc1cccc2ccc(F)[c]c12 + hydrogen atom, [H] | 115.0 |